Computed reaction energies (gas phase, 298.15 K, machine-learned potential, ±0.03 eV)

reaction	type	heat of reaction (eV)	Gibbs energy of reaction (eV)
CC(C)(C)CN=CCC(=O)O + chlorine (ClCl) = CC(C)(C)CN=CC(Cl)C(=O)O + hydrogen chloride (Cl)	chlorination of a saturated carbon	-1.012	-0.977
CC(C)(C)CN=CCC(=O)O = CC=NCC(C)(C)C + carbon dioxide (O=C=O)	loss of carbon dioxide	-0.292	-0.784
CC(C)(C)CN=CCC(=O)O + methanol (CO) = COC(=O)CC=NCC(C)(C)C + water (O)	esterification with methanol	-0.153	-0.111
CC(C)(C)CN=CCC(=O)O + methane (C) = isobutane (CC(C)C) + CCN=CCC(=O)O	exchange of groups with methane	0.250	0.153
CC(C)(C)CN=CCC(=O)O + chlorine (ClCl) = CC(C)(C)C(Cl)N=CCC(=O)O + hydrogen chloride (Cl)	chlorination of a saturated carbon	-1.329	-1.288
CC(C)(C)CN=CCC(=O)O + methylamine (CN) = CNC(=O)CC=NCC(C)(C)C + water (O)	condensation of the acid with methylamine	-0.322	-0.302
CC(C)(C)CN=CCC(=O)O + methane (C) = CCC=NCC(C)(C)C + formic acid (O=CO)	exchange of groups with methane	0.424	0.315
CC(C)(C)CN=CCC(=O)O + hydrogen ([H][H]) = CC(C)(C)CNCCC(=O)O	hydrogenation of the C=N bond	-0.879	-0.480
COC(=O)CC(C(=O)NCCN)S(C)(=O)=O + methane (C) = CC(C(=O)NCCN)S(C)(=O)=O + methyl acetate (COC(C)=O)	exchange of groups with methane	0.114	-0.018
COC(=O)CC(C(=O)NCCN)S(C)(=O)=O + methane (C) = CCC(C(=O)NCCN)S(C)(=O)=O + methyl formate (COC=O)	exchange of groups with methane	0.428	0.335
COC(=O)CC(C(=O)NCCN)S(C)(=O)=O + water (O) = methanol (CO) + CS(=O)(=O)C(CC(=O)O)C(=O)NCCN	hydrolysis of the C(=O)-O bond	0.308	0.252
COC(=O)CC(C(=O)NCCN)S(C)(=O)=O + chlorine (ClCl) = COC(=O)CC(C(=O)NC(Cl)CN)S(C)(=O)=O + hydrogen chloride (Cl)	chlorination of a saturated carbon	-1.372	-1.309
COC(=O)CC(C(=O)NCCN)S(C)(=O)=O + chlorine (ClCl) = COC(=O)CC(C(=O)NCC(N)Cl)S(C)(=O)=O + hydrogen chloride (Cl)	chlorination of a saturated carbon	-1.505	-1.479
COC(=O)CC(C(=O)NCCN)S(C)(=O)=O + water (O) = COC(=O)CC(C(=O)O)S(C)(=O)=O + NCCN	hydrolysis of the C(=O)-N bond	0.516	0.429
O=CCOC(=O)c1cccc(O)c1 + hydrogen cyanide (C#N) = N#CC(O)COC(=O)c1cccc(O)c1	addition of hydrogen cyanide to the carbonyl group	-0.653	-0.143
O=CCOC(=O)c1cccc(O)c1 + hydrogen peroxide (OO) = O=C(O)COC(=O)c1cccc(O)c1 + water (O)	oxidation of the C(=O)-H group with hydrogen peroxide	-3.828	-3.764
O=CCOC(=O)c1cccc(O)c1 + hydrogen ([H][H]) = O=C(OCCO)c1cccc(O)c1	hydrogenation of the C=O bond	-0.888	-0.503
O=CCOC(=O)c1cccc(O)c1 + methane (C) = acetaldehyde (CC=O) + COC(=O)c1cccc(O)c1	exchange of groups with methane	0.065	-0.053
O=CCOC(=O)c1cccc(O)c1 + water (O) = O=C(OCC(O)O)c1cccc(O)c1	hydration of the carbonyl group	-0.408	0.100
O=CCOC(=O)c1cccc(O)c1 + methane (C) = Cc1cccc(O)c1 + O=CCOC=O	exchange of groups with methane	0.449	0.312
O=CCOC(=O)c1cccc(O)c1 + chlorine (ClCl) = O=CCOC(=O)c1cc(O)cc(Cl)c1 + hydrogen chloride (Cl)	chlorination of the aromatic ring	-1.243	-1.216
O=CCOC(=O)c1cccc(O)c1 + water (O) = O=C(O)c1cccc(O)c1 + O=CCO	hydrolysis of the C(=O)-O bond	0.024	-0.045
NCC=CC(=O)CCl + hydrogen chloride (Cl) = NCCC(Cl)C(=O)CCl	addition of hydrogen chloride to the C=C bond	-0.515	-0.035
NCC=CC(=O)CCl + hydrogen bromide (Br) = NCCC(Br)C(=O)CCl	addition of hydrogen bromide to the C=C bond	-0.643	-0.128
NCC=CC(=O)CCl + methylamine (CN) = CN=C(C=CCN)CCl + water (O)	imine formation with methylamine	-0.070	-0.009
NCC=CC(=O)CCl + hydrogen ([H][H]) = NCC=CC(O)CCl	hydrogenation of the C=O bond	-0.689	-0.291
NCC=CC(=O)CCl + water (O) = NCC=CC(=O)CO + hydrogen chloride (Cl)	exchange of chlorine for hydroxyl	0.044	0.086
NCC=CC(=O)CCl + hydrogen chloride (Cl) = NCC(Cl)CC(=O)CCl	addition of hydrogen chloride to the C=C bond	-0.660	-0.176
NCC=CC(=O)CCl + hydrogen cyanide (C#N) = N#CC(O)(C=CCN)CCl	addition of hydrogen cyanide to the carbonyl group	-0.422	0.081
NCC=CC(=O)CCl + water (O) = NCCC(O)C(=O)CCl	addition of water to the C=C bond	-0.467	0.064
NCOC(=O)NCC1CC1 + chlorine (ClCl) = NCOC(=O)NCC1CC1Cl + hydrogen chloride (Cl)	chlorination of a saturated carbon	-1.252	-1.212
NCOC(=O)NCC1CC1 + water (O) = aminomethylcyclopropane (NCC1CC1) + NCOC(=O)O	hydrolysis of the C(=O)-N bond	0.364	0.312
NCOC(=O)NCC1CC1 + hydrogen ([H][H]) = CC(C)CNC(=O)OCN	opening of the three-membered ring with hydrogen	-1.720	-1.351
NCOC(=O)NCC1CC1 + water (O) = NCO + O=C(O)NCC1CC1	hydrolysis of the C(=O)-O bond	0.136	0.081
NCOC(=O)NCC1CC1 + hydrogen ([H][H]) = CCCCNC(=O)OCN	opening of the three-membered ring with hydrogen	-1.560	-1.231
NCOC(=O)NCC1CC1 + chlorine (ClCl) = NCOC(=O)NCC1(Cl)CC1 + hydrogen chloride (Cl)	chlorination of a saturated carbon	-1.359	-1.312
NCOC(=O)NCC1CC1 + methane (C) = methylcyclopropane (CC1CC1) + CNC(=O)OCN	exchange of groups with methane	0.189	0.091
C=CCC(O)CS(C)(=O)=O + chlorine (ClCl) = C=CCC(O)C(Cl)S(C)(=O)=O + hydrogen chloride (Cl)	chlorination of a saturated carbon	-1.020	-0.992
C=CCC(O)CS(C)(=O)=O + hydrogen chloride (Cl) = CS(=O)(=O)CC(O)CCCCl	addition of hydrogen chloride to the C=C bond	-0.676	-0.186
C=CCC(O)CS(C)(=O)=O + methane (C) = 1-butene (C=CCC) + CS(=O)(=O)CCO	exchange of groups with methane	0.332	0.227
C=CCC(O)CS(C)(=O)=O + hydrogen chloride (Cl) = CC(Cl)CC(O)CS(C)(=O)=O	addition of hydrogen chloride to the C=C bond	-0.759	-0.286
C=CCC(O)CS(C)(=O)=O + hydrogen bromide (Br) = CC(Br)CC(O)CS(C)(=O)=O	addition of hydrogen bromide to the C=C bond	-0.832	-0.329
C=CCC(O)CS(C)(=O)=O + methane (C) = C=CCC(C)O + dimethyl sulfone (CS(C)(=O)=O)	exchange of groups with methane	0.166	0.070
C=CCC(O)CS(C)(=O)=O + 1,3-butadiene (C=CC=C) = CS(=O)(=O)CC(O)CC1CC=CCC1	Diels-Alder reaction with 1,3-butadiene	-1.706	-1.050
C=CCC(O)CS(C)(=O)=O = C=CCC(=O)CS(C)(=O)=O + hydrogen ([H][H])	loss of hydrogen from the alcohol	0.764	0.361